Relaxed molecules, calculated positions (Å). Atoms in no particular order

Positions:
O1 -1.54 0.83 0.82
H2 -2.32 2.71 0.44
C3 -3.56 1.22 -0.43
O4 -4.55 2.11 -0.63
H5 2.79 -1.52 -1.70
C6 -0.61 0.93 -0.17
H7 -3.18 1.68 1.61
C8 3.31 -2.20 1.39
H9 4.12 -1.51 1.55
H10 1.70 -2.80 0.20
C11 2.65 -1.04 -0.72
H12 3.17 -2.98 2.13
O13 -3.46 0.19 -1.04
H14 3.56 -0.46 -0.54
C15 1.49 -0.10 -0.82
C16 2.51 -2.09 0.33
C17 -2.64 1.70 0.66
H18 1.48 0.59 -1.66
C19 0.47 -0.05 0.04
H20 -5.11 1.75 -1.32
O21 -0.70 1.73 -1.06
H22 0.40 -0.69 0.90

Bonds of each atom but hydrogen, with their lengths:
O1: C6 1.36, C17 1.41
C3: O4 1.35, O13 1.20, C17 1.50
O4: C3 1.35, H20 0.96
C6: O1 1.36, C19 1.47, O21 1.20
C8: H9 1.08, H12 1.08, C16 1.33
C11: H5 1.10, H14 1.09, C15 1.50, C16 1.49
O13: C3 1.20
C15: C11 1.50, H18 1.09, C19 1.34
C16: C8 1.33, H10 1.08, C11 1.49
C17: O1 1.41, H2 1.08, C3 1.50, H7 1.09
C19: C6 1.47, C15 1.34, H22 1.07
O21: C6 1.20

Double bonds: C3=O13, C6=O21, C8=C16, C15=C19

C15=C19 E: C11 and C6 on opposite sides

SMILES: C=CC/C=C/C(=O)OCC(=O)O

Atoms in the order of the SMILES: C8, C16, C11, C15, C19, C6, O21, O1, C17, C3, O13, O4

Positions:
H1 1.22 -0.40 -0.27
Cl2 -0.82 -3.76 3.55
C3 -0.19 -1.85 1.71
C4 -0.36 -0.42 1.24
H5 1.60 1.19 -3.51
C6 0.52 -0.75 2.43
C7 1.40 0.85 -2.49
H8 1.47 -0.24 -2.47
C9 -0.22 2.65 -2.43
H10 -1.95 -1.80 2.93
H11 -1.26 2.87 -2.20
N12 0.07 1.26 -2.12
C13 0.25 0.01 -0.03
H14 0.41 -2.49 1.08
H15 -1.32 0.03 1.47
C16 -0.37 0.86 -0.86
H17 0.16 -0.49 3.42
H18 -1.99 -3.03 1.66
H19 -0.07 2.82 -3.50
C20 -1.35 -2.52 2.37
H21 -1.33 1.27 -0.59
H22 0.41 3.35 -1.88
H23 1.58 -0.66 2.29
H24 2.17 1.26 -1.82

Bonds of each atom but hydrogen, with their lengths:
Cl2: C20 1.79
C3: C4 1.51, C6 1.49, H14 1.08, C20 1.49
C4: C3 1.51, C6 1.52, C13 1.47, H15 1.08
C6: C3 1.49, C4 1.52, H17 1.09, H23 1.07
C7: H5 1.09, H8 1.09, N12 1.44, H24 1.10
C9: H11 1.09, N12 1.45, H19 1.09, H22 1.09
N12: C7 1.44, C9 1.45, C16 1.39
C13: H1 1.08, C4 1.47, C16 1.34
C16: N12 1.39, C13 1.34, H21 1.08
C20: Cl2 1.79, C3 1.49, H10 1.09, H18 1.08

Double bond: C13=C16

C16=C13 E: N12 and C4 on opposite sides

SMILES: CN(C)/C=C/[C@@H]1C[C@H]1CCl

Atoms in the order of the SMILES: C7, N12, C9, C16, C13, C4, C6, C3, C20, Cl2

Positions:
C1 2.23 2.48 -1.11
H2 1.46 0.13 -2.33
H3 1.02 1.65 0.35
H4 -1.48 -2.65 2.76
F5 2.52 3.59 -3.14
H6 -3.82 -1.88 3.05
H7 -3.65 -2.68 1.49
C8 -0.36 -0.70 0.48
H9 -0.19 0.13 1.15
C10 -3.34 -1.81 2.08
H11 -1.31 -2.54 0.22
F12 4.25 2.59 -2.27
C13 0.27 -0.69 -0.83
C14 -1.14 -1.71 0.89
C15 -1.82 -1.76 2.22
H16 0.07 -1.55 -1.45
H17 2.71 1.61 -3.05
C18 2.90 2.48 -2.43
H19 2.43 3.35 -0.50
C20 1.07 0.28 -1.33
H21 -1.53 -0.90 2.82
C22 1.43 1.50 -0.64
H23 -3.71 -0.92 1.58

Bonds of each atom but hydrogen, with their lengths:
C1: C18 1.48, H19 1.08, C22 1.35
F5: C18 1.37
C8: H9 1.08, C13 1.45, C14 1.34
C10: H6 1.08, H7 1.10, C15 1.53, H23 1.09
F12: C18 1.36
C13: C8 1.45, H16 1.08, C20 1.35
C14: C8 1.34, H11 1.08, C15 1.49
C15: H4 1.10, C10 1.53, C14 1.49, H21 1.09
C18: C1 1.48, F5 1.37, F12 1.36, H17 1.09
C20: H2 1.08, C13 1.35, C22 1.45
C22: C1 1.35, H3 1.08, C20 1.45

Double bonds: C1=C22, C8=C14, C13=C20

C14=C8 E: C15 and C13 on opposite sides
C13=C20 Z: C8 and C22 on the same side
C22=C1 Z: C20 and C18 on the same side

SMILES: CC/C=C/C=C\C=C/C(F)F

Atoms in the order of the SMILES: C10, C15, C14, C8, C13, C20, C22, C1, C18, F5, F12

Positions:
N1 -0.16 0.45 -2.85
C2 0.21 0.10 1.17
O3 2.29 -1.39 0.43
H4 0.15 -3.38 -0.74
H5 1.70 1.05 -0.13
H6 -1.16 1.26 2.32
H7 0.97 2.10 1.09
C8 0.95 -2.72 -1.07
C9 -1.20 0.55 1.49
H10 -0.37 2.75 -0.74
C11 -1.68 1.25 0.20
C12 -0.38 1.68 -0.55
H13 -1.84 -0.28 1.78
C14 -0.26 1.00 -1.84
O15 0.07 -1.03 0.30
C16 1.21 -1.67 -0.04
H17 1.85 -3.28 -1.26
H18 0.81 -0.18 2.03
C19 0.78 1.28 0.39
H20 -2.25 0.56 -0.41
H21 -2.31 2.11 0.42
H22 0.62 -2.23 -1.99

Bonds of each atom but hydrogen, with their lengths:
N1: C14 1.15
C2: C9 1.51, O15 1.43, H18 1.09, C19 1.53
O3: C16 1.21
C8: H4 1.09, C16 1.49, H17 1.08, H22 1.09
C9: C2 1.51, H6 1.09, C11 1.54, H13 1.09
C11: C9 1.54, C12 1.56, H20 1.08, H21 1.09
C12: H10 1.09, C11 1.56, C14 1.46, C19 1.55
C14: N1 1.15, C12 1.46
O15: C2 1.43, C16 1.35
C16: O3 1.21, C8 1.49, O15 1.35
C19: C2 1.53, H5 1.08, H7 1.09, C12 1.55

Double bond: O3=C16
Triple bond: N1#C14

C12 [C@H]: H10, C14, C19 anticlockwise seen from C11

SMILES: CC(=O)O[C@@H]1CC[C@H](C#N)C1

Atoms in the order of the SMILES: C8, C16, O3, O15, C2, C9, C11, C12, C14, N1, C19